## Calculated enthalpies of homolysis (isolated molecules, 298.15 K, machine-learned potential, ±0.5 kcal/mol)

### C#CCC(C=C)SC#N

bond: radicals formed; enthalpy of homolysis (kcal/mol)
C-C: [C]#C + [CH2]C(C=C)SC#N; 123.6
C-C: C#C[CH2] + C=C[CH]SC#N; 62.8
C-C: C#CC[CH]SC#N + vinyl radical, [CH]=C; 97.8
C-S: C#CC[CH]C=C + N#C[S]; 57.0
C-S: C#CCC([S])C=C + [C]#N; 102.3
C-H: [C]#CCC(C=C)SC#N + hydrogen atom, [H]; 133.9
C-H: C#C[CH]C(C=C)SC#N + hydrogen atom, [H]; 89.0
C-H: C#CC[C](C=C)SC#N + hydrogen atom, [H]; 84.7
C-H: C#CCC([C]=C)SC#N + hydrogen atom, [H]; 109.7
C-H: [CH]=CC(CC#C)SC#N + hydrogen atom, [H]; 111.3

### O=CCNS(=O)(=O)CS

C-C: formyl radical, [CH]=O + [CH2]NS(=O)(=O)CS; 78.3
C-N: [CH2]C=O + [NH]S(=O)(=O)CS; 83.0
N-S: [NH]CC=O + O=[S](=O)CS; 75.9
C-S: O=CCN[S](=O)=O + [CH2]S; 68.1
C-S: [CH2]S(=O)(=O)NCC=O + sulfanyl radical, [SH]; 76.5
C-H: O=[C]CNS(=O)(=O)CS + hydrogen atom, [H]; 90.3
C-H: O=C[CH]NS(=O)(=O)CS + hydrogen atom, [H]; 81.5
N-H: O=CC[N]S(=O)(=O)CS + hydrogen atom, [H]; 105.4
C-H: O=CCNS(=O)(=O)[CH]S + hydrogen atom, [H]; 92.5
S-H: O=CCNS(=O)(=O)C[S] + hydrogen atom, [H]; 88.5

### CC(=O)CC1C=C1

C-C: methyl radical, [CH3] + O=[C]CC1C=C1; 83.8
C-C: acetyl radical, C[C]=O + [CH2]C1C=C1; 78.9
C-C: [CH2]C(C)=O + [CH]1C=C1; 84.4
C-H: [CH2]C(=O)CC1C=C1 + hydrogen atom, [H]; 96.5
C-H: CC(=O)[CH]C1C=C1 + hydrogen atom, [H]; 87.6
C-H: CC(=O)C[C]1C=C1 + hydrogen atom, [H]; 99.0
C-H: CC(=O)CC1[C]=C1 + hydrogen atom, [H]; 107.8

### N#Cc1csc(Br)n1

C-C: [C]#N + Brc1n[c]cs1; 132.2
C-Br: N#Cc1cs[c]n1 + bromine atom, [Br]; 78.5
C-H: N#Cc1[c]sc(Br)n1 + hydrogen atom, [H]; 119.8